# Bond strengths of CS(=O)(=O)C1CC(C=O)CCC1=O (calculated, gas phase, 298.15 K, machine-learned potential, ±2 kJ/mol)

{"bond": "C-S", "radicals_formed": "[CH3] + O=CC1CCC(=O)C([S](=O)=O)C1", "bond_dissociation_enthalpy_kj_per_mol": 308.6}
{"bond": "C-S", "radicals_formed": "C[S](=O)=O + O=CC1C[CH]C(=O)CC1", "bond_dissociation_enthalpy_kj_per_mol": 264.5}
{"bond": "C-C", "radicals_formed": "CS(=O)(=O)C1C[CH]CCC1=O + [CH]=O", "bond_dissociation_enthalpy_kj_per_mol": 345.7}
{"bond": "C-H", "radicals_formed": "[CH2]S(=O)(=O)C1CC(C=O)CCC1=O + [H]", "bond_dissociation_enthalpy_kj_per_mol": 438.0}
{"bond": "C-H", "radicals_formed": "CS(=O)(=O)[C]1CC(C=O)CCC1=O + [H]", "bond_dissociation_enthalpy_kj_per_mol": 395.5}
{"bond": "C-H", "radicals_formed": "CS(=O)(=O)C1[CH]C(C=O)CCC1=O + [H]", "bond_dissociation_enthalpy_kj_per_mol": 409.3}
{"bond": "C-H", "radicals_formed": "CS(=O)(=O)C1C[C](C=O)CCC1=O + [H]", "bond_dissociation_enthalpy_kj_per_mol": 370.9}
{"bond": "C-H", "radicals_formed": "CS(=O)(=O)C1CC([C]=O)CCC1=O + [H]", "bond_dissociation_enthalpy_kj_per_mol": 375.8}
{"bond": "C-H", "radicals_formed": "CS(=O)(=O)C1CC(C=O)[CH]CC1=O + [H]", "bond_dissociation_enthalpy_kj_per_mol": 415.2}
{"bond": "C-H", "radicals_formed": "CS(=O)(=O)C1CC(C=O)C[CH]C1=O + [H]", "bond_dissociation_enthalpy_kj_per_mol": 378.2}